Calculated electron affinities of radicals (isolated molecules, 298.15 K, from a machine-learned potential, ±0.6 kcal/mol):

radical                      anion                         electron affinity (kcal/mol)
NC1(C[N]c2cccc(CCO)c2)OCCS1  NC1(C[N-]c2cccc(CCO)c2)OCCS1  48.7
NC1(CNc2cccc(CC[O])c2)OCCS1  NC1(CNc2cccc(CC[O-])c2)OCCS1  56.4